## Computed reaction thermochemistry (isolated molecules, 298.15 K, from a machine-learned potential, ±4 kJ/mol)

reaction	type	reaction enthalpy (kJ/mol)	Gibbs energy of reaction (kJ/mol)
C(#CC1CSCCC2CCCNC2C1)c1cccnc1 + chlorine, ClCl -> Clc1ccncc1C#CC1CSCCC2CCCNC2C1 + hydrogen chloride, Cl	chlorination of the aromatic ring	-132.4	-127.0
C(#CC1CSCCC2CCCNC2C1)c1cccnc1 + chlorine, ClCl -> Clc1cncc(C#CC2CSCCC3CCCNC3C2)c1 + hydrogen chloride, Cl	chlorination of the aromatic ring	-113.4	-110.3
C(#CC1CSCCC2CCCNC2C1)c1cccnc1 + hydrogen, [H][H] -> C(=CC1CSCCC2CCCNC2C1)c1cccnc1	hydrogenation of the C#C bond to C=C	-157.3	-118.9
C(#CC1CSCCC2CCCNC2C1)c1cccnc1 + nitric acid, O[N+](=O)[O-] -> O=[N+]([O-])c1ccncc1C#CC1CSCCC2CCCNC2C1 + water, O	nitration of the aromatic ring with nitric acid	-103.2	-96.1
C(#CC1Cc2ncsc21)c1nnco1 + chlorine, ClCl -> Clc1nnc(C#CC2Cc3ncsc32)o1 + hydrogen chloride, Cl	chlorination of the aromatic ring	-101.7	-98.4
C(#CC1Cc2ncsc21)c1nnco1 + nitric acid, O[N+](=O)[O-] -> O=[N+]([O-])c1nc2c(s1)C(C#Cc1nnco1)C2 + water, O	nitration of the aromatic ring with nitric acid	-95.8	-89.2
C(#CC1Cc2ncsc21)c1nnco1 + nitric acid, O[N+](=O)[O-] -> O=[N+]([O-])c1nnc(C#CC2Cc3ncsc32)o1 + water, O	nitration of the aromatic ring with nitric acid	-64.4	-57.7
C(#CC1Cc2ncsc21)c1nnco1 + chlorine, ClCl -> Clc1nc2c(s1)C(C#Cc1nnco1)C2 + hydrogen chloride, Cl	chlorination of the aromatic ring	-111.1	-108.5